Bonds broken and formed, computed (gas phase, 298.15 K, bond dissociation enthalpies in kJ/mol, ±3 kJ/mol):

C=CS(=O)(=O)CCc1ccc([N+](=O)[O-])cc1 + hydrogen fluoride (F) → O=[N+]([O-])c1ccc(F)cc1 + C=CS(=O)(=O)CC: ΔH 47.6 kJ/mol
  broken: C-C in C=CS(=O)(=O)CCc1ccc([N+](=O)[O-])cc1 431.7, F-H in hydrogen fluoride (F) 570.3
  formed: C-F in O=[N+]([O-])c1ccc(F)cc1 529.9, C-H in C=CS(=O)(=O)CC 424.5